Calculated positions (Å), molecules relaxed and distorted. Atoms in the order of the SMILES, hydrogens last

FC(F)/C=C/C=C\OC(F)(F)F

3368 meV higher:
{"atoms": ["F", "C", "F", "C", "C", "C", "C", "O", "C", "F", "F", "F", "H", "H", "H", "H", "H"],
 "positions": [[-3.733, -2.038, 0.407], [-2.383, -2.1, 0.851], [-2.398, -2.783, 1.855], [-1.761, -0.882, 1.031], [-0.637, -0.285, 0.415], [-0.18, 1.105, 0.577], [1.036, 1.394, -0.143], [1.465, 0.564, -1.01], [2.646, 1.125, -1.581], [3.255, 0.186, -2.385], [2.465, 2.118, -2.248], [3.564, 1.433, -0.697], [-1.74, -2.869, 0.111], [-2.279, -0.099, 1.733], [-0.255, -0.92, -0.278], [-0.649, 1.693, 1.258], [1.301, 2.425, 0.052]]}

Relaxed:
{"atoms": ["F", "C", "F", "C", "C", "C", "C", "O", "C", "F", "F", "F", "H", "H", "H", "H", "H"],
 "positions": [[-3.633, -2.061, 0.385], [-2.343, -2.134, 0.816], [-2.374, -2.815, 1.995], [-1.791, -0.773, 1.023], [-0.699, -0.352, 0.376], [-0.13, 0.969, 0.557], [0.957, 1.41, -0.076], [1.615, 0.585, -0.97], [2.699, 1.119, -1.571], [3.199, 0.211, -2.381], [2.396, 2.207, -2.277], [3.635, 1.473, -0.69], [-1.778, -2.725, 0.097], [-2.322, -0.144, 1.726], [-0.201, -1.017, -0.319], [-0.606, 1.651, 1.246], [1.379, 2.393, 0.062]]}

CC(=O)CN(O)C(=O)O

Relaxed:
{"atoms": ["C", "C", "O", "C", "N", "O", "C", "O", "O", "H", "H", "H", "H", "H", "H", "H"],
 "positions": [[2.342, -0.071, -0.775], [1.096, -0.093, 0.055], [1.054, 0.331, 1.194], [-0.151, -0.68, -0.585], [-1.35, -0.363, 0.149], [-1.361, -0.893, 1.455], [-1.818, 0.948, 0.045], [-1.56, 1.645, -0.9], [-2.626, 1.318, 1.038], [3.201, 0.16, -0.154], [2.482, -1.024, -1.284], [2.228, 0.696, -1.543], [-0.045, -1.765, -0.633], [-0.265, -0.3, -1.597], [-0.568, -0.498, 1.862], [-2.659, 0.59, 1.674]]}

844 meV higher:
{"atoms": ["C", "C", "O", "C", "N", "O", "C", "O", "O", "H", "H", "H", "H", "H", "H", "H"],
 "positions": [[2.376, -0.042, -0.78], [1.115, -0.056, 0.095], [1.108, 0.27, 1.231], [-0.233, -0.711, -0.585], [-1.34, -0.41, 0.161], [-1.399, -0.954, 1.404], [-1.793, 0.965, 0.068], [-1.567, 1.619, -0.896], [-2.7, 1.336, 1.024], [3.252, 0.117, -0.067], [2.527, -1.025, -1.355], [2.27, 0.734, -1.596], [-0.049, -1.841, -0.574], [-0.261, -0.319, -1.626], [-0.639, -0.471, 1.883], [-2.683, 0.565, 1.689]]}